## Calculated tautomeric equilibria (isolated molecules, 298.15 K, from a machine-learned potential, ±1.5 kJ/mol)

tautomer A: tautomer B, ΔH (A to B) (kJ/mol), ΔG (A to B) (kJ/mol)
CCCC(=O)NCO: CCCC(O)=NCO, 60, 60
CCCC(=O)NCO: CCC=C(O)NCO, 110, 109